## Conformers of CS[C@@H]1CCC[C@@H](C(C)C)C1(Cl)Cl, calculated (isolated molecules, atoms numbered as in the SMILES, hydrogens last, ±0.1 kcal/mol)

{"conformer": "1", "shape": "C1-S2-C3-C4 88°; C6-C7-C8-C9 32°; S2 on C3 axial; C8 on C7 equatorial; Cl12 on C11 equatorial; Cl13 on C11 axial", "delta_e_kcal_per_mol": 0.00}
{"conformer": "2", "shape": "C1-S2-C3-C4 -83°; C6-C7-C8-C9 -89°", "delta_e_kcal_per_mol": 0.85}
{"conformer": "3", "shape": "C1-S2-C3-C4 -176°; C6-C7-C8-C9 -91°", "delta_e_kcal_per_mol": 1.18}
{"conformer": "4", "shape": "C1-S2-C3-C4 -83°; C6-C7-C8-C9 177°", "delta_e_kcal_per_mol": 1.53}
{"conformer": "5", "shape": "C1-S2-C3-C4 -177°; C6-C7-C8-C9 -65°", "delta_e_kcal_per_mol": 2.08}